Computed enthalpies of homolysis (isolated molecules, 298.15 K, ±2 kJ/mol)

**CCc1cccc(C(=O)O)c1-c1ccccc1**

bond	radicals formed	enthalpy of homolysis (kJ/mol)
C-C	methyl radical, [CH3] + [CH2]c1cccc(C(=O)O)c1-c1ccccc1	326.1
C-C	ethyl radical, [CH2]C + O=C(O)c1ccc[c]c1-c1ccccc1	426.7
C-C	CCc1ccc[c]c1-c1ccccc1 + O=[C]O	431.8
C-O	CCc1cccc([C]=O)c1-c1ccccc1 + hydroxyl radical, [OH]	446.4
C-C	CCc1[c]c(C(=O)O)ccc1 + phenyl radical, [c]1ccccc1	474.5
C-H	[CH2]Cc1cccc(C(=O)O)c1-c1ccccc1 + hydrogen atom, [H]	426.8
C-H	C[CH]c1cccc(C(=O)O)c1-c1ccccc1 + hydrogen atom, [H]	367.0
C-H	CCc1[c]ccc(C(=O)O)c1-c1ccccc1 + hydrogen atom, [H]	469.8
C-H	CCc1c[c]cc(C(=O)O)c1-c1ccccc1 + hydrogen atom, [H]	472.5
C-H	CCc1cc[c]c(C(=O)O)c1-c1ccccc1 + hydrogen atom, [H]	474.9
O-H	CCc1cccc(C([O])=O)c1-c1ccccc1 + hydrogen atom, [H]	446.0
C-H	CCc1cccc(C(=O)O)c1-c1[c]cccc1 + hydrogen atom, [H]	472.5
C-H	CCc1cccc(C(=O)O)c1-c1c[c]ccc1 + hydrogen atom, [H]	471.1
C-H	CCc1cccc(C(=O)O)c1-c1cc[c]cc1 + hydrogen atom, [H]	472.2

**NC(=O)c1cccc(Cl)n1**

bond	radicals formed	enthalpy of homolysis (kJ/mol)
C-N	amino radical, [NH2] + O=[C]c1cccc(Cl)n1	441.8
C-C	N[C]=O + Clc1ccc[c]n1	421.1
C-Cl	NC(=O)c1ccc[c]n1 + chlorine atom, [Cl]	390.5
N-H	[NH]C(=O)c1cccc(Cl)n1 + hydrogen atom, [H]	488.6
C-H	NC(=O)c1[c]ccc(Cl)n1 + hydrogen atom, [H]	487.8
C-H	NC(=O)c1c[c]cc(Cl)n1 + hydrogen atom, [H]	472.0
C-H	NC(=O)c1cc[c]c(Cl)n1 + hydrogen atom, [H]	481.7